Conformers (computed, isolated molecules, atoms numbered as in the SMILES, hydrogens last, from a machine-learned potential, ±0.1 kcal/mol):

**CC[C@@H](Nc1nnn[nH]1)[C@H](N)/C=N\c1ccccn1**

conformer	shape	relative energy (kcal/mol)
1	C1-C2-C3-N4 158°; C2-C3-N4-C5 30°; C3-N4-C5-N6 -135°; C2-C3-C10-N11 -80°; C3-C10-N11-H29 -79°; hydrogen bond N9-H···N11 2.09 Å	0.00
2	C1-C2-C3-N4 -65°; C2-C3-N4-C5 -142°; C3-N4-C5-N6 134°; C2-C3-C10-N11 170°; C3-C10-N11-H29 158°; hydrogen bond N9-H···N11 1.97 Å; hydrogen bond N11-H···N19 2.09 Å	0.31
3	C1-C2-C3-N4 49°; C2-C3-N4-C5 62°; C3-N4-C5-N6 -17°; C2-C3-C10-N11 178°; C3-C10-N11-H29 -75°	1.11
4	C1-C2-C3-N4 141°; C2-C3-N4-C5 -161°; C3-N4-C5-N6 113°; C2-C3-C10-N11 51°; C3-C10-N11-H29 62°; hydrogen bond N9-H···N19 1.81 Å	2.69

**CC[C@@](O)(C#C[C@@]1(C(C)(C)C)CCCO1)c1cnccn1**

conformer	shape	relative energy (kcal/mol)
1	C1-C2-C3-O4 -60°; C2-C3-O4-H27 -105°; C6-C7-C8-C9 -58°; C2-C3-C16-C17 -75°; hydrogen bond O4-H···N21 1.97 Å	0.00
2	C1-C2-C3-O4 -59°; C2-C3-O4-H27 -115°; C6-C7-C8-C9 60°; C2-C3-C16-C17 -67°; hydrogen bond O4-H···N21 1.95 Å	0.12
3	C1-C2-C3-O4 62°; C2-C3-O4-H27 -121°; C6-C7-C8-C9 -178°; C2-C3-C16-C17 -64°; hydrogen bond O4-H···N21 1.95 Å	0.31
4	C1-C2-C3-O4 -177°; C2-C3-O4-H27 -87°; C6-C7-C8-C9 -178°; C2-C3-C16-C17 -93°; hydrogen bond O4-H···N21 2.08 Å	1.31
5	C1-C2-C3-O4 -63°; C2-C3-O4-H27 75°; C6-C7-C8-C9 -57°; C2-C3-C16-C17 117°	2.06

**CC[C@@](O)(C#C[C@]1(C(C)(C)C)CCCO1)c1cnccn1**

conformer	shape	relative energy (kcal/mol)
1	C1-C2-C3-O4 -59°; C2-C3-O4-H27 -108°; C6-C7-C8-C9 -62°; C2-C3-C16-C17 -73°; hydrogen bond O4-H···N21 1.96 Å	0.00
2	C1-C2-C3-O4 61°; C2-C3-O4-H27 -117°; C6-C7-C8-C9 -63°; C2-C3-C16-C17 -66°; hydrogen bond O4-H···N21 1.95 Å	0.12
3	C1-C2-C3-O4 -60°; C2-C3-O4-H27 -107°; C6-C7-C8-C9 57°; C2-C3-C16-C17 -73°; hydrogen bond O4-H···N21 1.97 Å	0.15
4	C1-C2-C3-O4 -60°; C2-C3-O4-H27 -109°; C6-C7-C8-C9 176°; C2-C3-C16-C17 -71°; hydrogen bond O4-H···N21 1.96 Å	0.45
5	C1-C2-C3-O4 62°; C2-C3-O4-H27 -118°; C6-C7-C8-C9 -64°; C2-C3-C16-C17 -65°; hydrogen bond O4-H···N21 1.95 Å	0.55

**CC[C@@](O)(C(F)F)[C@@H](O)n1cncc1C#N**

conformer	shape	relative energy (kcal/mol)
1	C1-C2-C3-O4 -53°; C2-C3-O4-H22 172°; C2-C3-C5-F6 -170°; C2-C3-C8-O9 77°; C3-C8-O9-H25 30°; hydrogen bond O9-H···O4 2.06 Å	0.00
2	C1-C2-C3-O4 171°; C2-C3-O4-H22 42°; C2-C3-C5-F6 70°; C2-C3-C8-O9 59°; C3-C8-O9-H25 47°	0.30
3	C1-C2-C3-O4 44°; C2-C3-O4-H22 65°; C2-C3-C5-F6 -71°; C2-C3-C8-O9 170°; C3-C8-O9-H25 -42°; hydrogen bond O9-H···O4 2.04 Å	1.05
4	C1-C2-C3-O4 -59°; C2-C3-O4-H22 -154°; C2-C3-C5-F6 49°; C2-C3-C8-O9 167°; C3-C8-O9-H25 59°; hydrogen bond O4-H···O9 2.16 Å	1.46
5	C1-C2-C3-O4 -167°; C2-C3-O4-H22 58°; C2-C3-C5-F6 -179°; C2-C3-C8-O9 -67°; C3-C8-O9-H25 -167°	1.89

**CC[C@@](O)(C[Si](C)(C)c1cncc(/C=N/O)c1)c1cnc[nH]1**

conformer	shape	relative energy (kcal/mol)
1	C1-C2-C3-O4 60°; C2-C3-O4-H28 49°; C2-C3-C5-Si6 -164°; C3-C5-Si6-C7 83°; C5-Si6-C9-C10 102°	0.00
2	C1-C2-C3-O4 61°; C2-C3-O4-H28 58°; C2-C3-C5-Si6 -53°; C3-C5-Si6-C7 -156°; C5-Si6-C9-C10 111°	3.06
3	C1-C2-C3-O4 -178°; C2-C3-O4-H28 -41°; C2-C3-C5-Si6 177°; C3-C5-Si6-C7 -78°; C5-Si6-C9-C10 -124°	3.34
4	C1-C2-C3-O4 59°; C2-C3-O4-H28 56°; C2-C3-C5-Si6 176°; C3-C5-Si6-C7 32°; C5-Si6-C9-C10 -154°	3.35
5	C1-C2-C3-O4 -178°; C2-C3-O4-H28 -57°; C2-C3-C5-Si6 -170°; C3-C5-Si6-C7 176°; C5-Si6-C9-C10 136°	3.52

**CC[C@@](O)(C[Si](C)(C)c1cncc(/C=N\O)c1)c1cnc[nH]1**

conformer	shape	relative energy (kcal/mol)
1	C1-C2-C3-O4 53°; C2-C3-O4-H28 -58°; C2-C3-C5-Si6 79°; C3-C5-Si6-C7 -166°; C5-Si6-C9-C10 70°	0.00
2	C1-C2-C3-O4 51°; C2-C3-O4-H28 71°; C2-C3-C5-Si6 80°; C3-C5-Si6-C7 -46°; C5-Si6-C9-C10 69°	0.89
3	C1-C2-C3-O4 -60°; C2-C3-O4-H28 -62°; C2-C3-C5-Si6 172°; C3-C5-Si6-C7 48°; C5-Si6-C9-C10 137°; hydrogen bond N22-H···O16 2.26 Å	1.11
4	C1-C2-C3-O4 51°; C2-C3-O4-H28 72°; C2-C3-C5-Si6 79°; C3-C5-Si6-C7 75°; C5-Si6-C9-C10 117°	1.44
5	C1-C2-C3-O4 56°; C2-C3-O4-H28 65°; C2-C3-C5-Si6 177°; C3-C5-Si6-C7 55°; C5-Si6-C9-C10 108°	1.88